## Electron affinities of radicals, calculated (isolated molecules, 298.15 K, ±0.02 eV)

| radical | anion | electron affinity (eV) |
| --- | --- | --- |
| [CH2]S(=O)(=O)CC(=O)N=CC1CC1 | [CH2-]S(=O)(=O)CC(=O)N=CC1CC1 | 2.557 |
| CS(=O)(=O)[CH]C(=O)N=CC1CC1 | CS(=O)(=O)[CH-]C(=O)N=CC1CC1 | 3.291 |
| [CH2]S(=O)(=O)CC(=O)N=CF | [CH2-]S(=O)(=O)CC(=O)N=CF | 2.835 |
| CS(=O)(=O)[CH]C(=O)N=CF | CS(=O)(=O)[CH-]C(=O)N=CF | 3.526 |
| CS(=O)[CH]C(=O)N=CC(F)(F)F | CS(=O)[CH-]C(=O)N=CC(F)(F)F | 3.315 |
| CSC=NC(=O)[CH]C(F)(F)F | CSC=NC(=O)[CH-]C(F)(F)F | 2.998 |
| [CH2]C(=O)N=CSC | [CH2-]C(=O)N=CSC | 2.146 |
| CS[CH]C(=O)N=COc1ccccc1 | CS[CH-]C(=O)N=COc1ccccc1 | 2.085 |
| C[Si](C)(C)C=NC(=O)[CH]C#N | C[Si](C)(C)C=NC(=O)[CH-]C#N | 3.072 |
| C[Si](C)(C)C=NC(=O)[CH]C1CCC1 | C[Si](C)(C)C=NC(=O)[CH-]C1CCC1 | 2.139 |